**Conformers, calculated (gas phase, atoms numbered as in the SMILES, hydrogens last, from a machine-learned potential, ±0.4 kJ/mol)**

ON[C@H]1NCNc2[nH]nnc21

conformer: shape | relative energy (kJ/mol)
1: H12-O1-N2-C3 -108°; O1-N2-C3-N4 -58° | 0.00
2: H12-O1-N2-C3 -113°; O1-N2-C3-N4 86° | 0.45
3: H12-O1-N2-C3 98°; O1-N2-C3-N4 166° | 2.49
4: H12-O1-N2-C3 83°; O1-N2-C3-N4 169°; hydrogen bond O1-H···N10 2.29 Å | 4.97
5: H12-O1-N2-C3 -61°; O1-N2-C3-N4 -73° | 8.67

ON[C@H]1OCCCS1

1: H9-O1-N2-C3 125°; O1-N2-C3-O4 67°; N2 on C3 equatorial | 0.00
2: H9-O1-N2-C3 -50°; O1-N2-C3-O4 59°; N2 on C3 equatorial; hydrogen bond O1-H···O4 2.20 Å | 0.28
3: H9-O1-N2-C3 -106°; O1-N2-C3-O4 78°; N2 on C3 equatorial | 4.40
4: H9-O1-N2-C3 44°; O1-N2-C3-O4 -56°; N2 on C3 equatorial; hydrogen bond O1-H···O4 2.19 Å | 7.67
5: H9-O1-N2-C3 118°; O1-N2-C3-O4 153°; N2 on C3 equatorial | 9.17

ON[C@H]1OCS[C@]2(C(F)(F)F)SCO[C@H]12

1: H16-O1-N2-C3 109°; O1-N2-C3-O4 -71°; S6-C7-C8-F9 -59° | 0.00
2: H16-O1-N2-C3 -115°; O1-N2-C3-O4 78°; S6-C7-C8-F9 171°; N2 on C3 axial; C8 on C7 axial; S12 on C7 equatorial; O14 on C15 axial | 4.15
3: H16-O1-N2-C3 114°; O1-N2-C3-O4 147°; S6-C7-C8-F9 -61° | 7.02
4: H16-O1-N2-C3 -108°; O1-N2-C3-O4 79°; S6-C7-C8-F9 177° | 8.78
5: H16-O1-N2-C3 127°; O1-N2-C3-O4 65°; S6-C7-C8-F9 59° | 12.27